**Enthalpies of homolysis (computed, isolated molecules, 298.15 K, some bonds left out, ±0.5 kcal/mol)**

**OB(O)c1nnno1**

| bond | radicals formed | enthalpy of homolysis (kcal/mol) |
| --- | --- | --- |
| B-O | hydroxyl radical ([OH]) + O[B]c1nnno1 | 148.0 |
| O-H | [O]B(O)c1nnno1 + hydrogen atom ([H]) | 114.5 |

**OB(O)c1nnns1**

| bond | radicals formed | enthalpy of homolysis (kcal/mol) |
| --- | --- | --- |
| B-O | hydroxyl radical ([OH]) + O[B]c1nnns1 | 147.1 |
| C-B | O[B]O + [c]1nnns1 | 119.8 |
| O-H | [O]B(O)c1nnns1 + hydrogen atom ([H]) | 113.3 |

**OB(O)c1nnon1**

| bond | radicals formed | enthalpy of homolysis (kcal/mol) |
| --- | --- | --- |
| B-O | hydroxyl radical ([OH]) + O[B]c1nnon1 | 148.1 |
| C-B | O[B]O + [c]1nnon1 | 126.1 |
| O-H | [O]B(O)c1nnon1 + hydrogen atom ([H]) | 115.3 |

**OB(O)c1noc(Cl)n1**

| bond | radicals formed | enthalpy of homolysis (kcal/mol) |
| --- | --- | --- |
| B-O | hydroxyl radical ([OH]) + O[B]c1noc(Cl)n1 | 152.0 |
| C-B | O[B]O + Clc1n[c]no1 | 126.1 |
| C-Cl | OB(O)c1n[c]on1 + chlorine atom ([Cl]) | 99.0 |
| O-H | [O]B(O)c1noc(Cl)n1 + hydrogen atom ([H]) | 118.6 |

**OB(O)n1ccnc1**

| bond | radicals formed | enthalpy of homolysis (kcal/mol) |
| --- | --- | --- |
| B-O | hydroxyl radical ([OH]) + O[B]n1ccnc1 | 146.9 |
| B-N | O[B]O + C1=CN=C[N]1 | 115.3 |
| O-H | [O]B(O)n1ccnc1 + hydrogen atom ([H]) | 116.9 |
| C-H | OB(O)n1[c]cnc1 + hydrogen atom ([H]) | 120.7 |
| C-H | OB(O)n1c[c]nc1 + hydrogen atom ([H]) | 117.7 |
| C-H | OB(O)n1[c]ncc1 + hydrogen atom ([H]) | 113.5 |

**OB(O)n1ccnn1**

| bond | radicals formed | enthalpy of homolysis (kcal/mol) |
| --- | --- | --- |
| B-O | hydroxyl radical ([OH]) + O[B]n1ccnn1 | 146.7 |
| B-N | O[B]O + C1=CN=N[N]1 | 125.0 |
| O-H | [O]B(O)n1ccnn1 + hydrogen atom ([H]) | 116.2 |
| C-H | OB(O)n1[c]cnn1 + hydrogen atom ([H]) | 121.4 |
| C-H | OB(O)n1c[c]nn1 + hydrogen atom ([H]) | 112.9 |

**OB(O)n1cncn1**

| bond | radicals formed | enthalpy of homolysis (kcal/mol) |
| --- | --- | --- |
| B-O | hydroxyl radical ([OH]) + O[B]n1cncn1 | 152.2 |
| B-N | O[B]O + C1=NC=N[N]1 | 133.4 |
| O-H | [O]B(O)n1cncn1 + hydrogen atom ([H]) | 122.0 |
| C-H | OB(O)n1[c]ncn1 + hydrogen atom ([H]) | 118.9 |
| C-H | OB(O)n1cn[c]n1 + hydrogen atom ([H]) | 118.7 |

**OB(O)n1cnnc1**

| bond | radicals formed | enthalpy of homolysis (kcal/mol) |
| --- | --- | --- |
| B-O | hydroxyl radical ([OH]) + O[B]n1cnnc1 | 147.5 |
| B-N | O[B]O + C1=NN=C[N]1 | 122.8 |
| O-H | [O]B(O)n1cnnc1 + hydrogen atom ([H]) | 117.9 |
| C-H | OB(O)n1[c]nnc1 + hydrogen atom ([H]) | 116.1 |